Calculated isomers (gas phase, 298.15 K)

C12H13NO (±0.01 eV):

isomer: enthalpy above the lowest of these (eV)
C=C/C=C(/C(=O)CC)c1ccncc1: 0.000
C=C/C=C(\C(=O)CC)c1ccncc1: 0.070

C12H15N5O2S (±0.04 eV):

O=S(=O)(Nc1ncnc2[nH]ccc12)[C@@H]1C[C@@H]2CCN[C@@H]21: 0.000
NNc1ccccc1SCc1cc(N(N)C(=O)O)c[nH]1: 0.637
CS[C@@H](O)Cc1nccc(Cc2ncncc2NO)n1: 0.991
CC[C@@H]1c2c(nnc3cnnnc23)CC[C@H]1S(C)(=O)=O: 2.184

C8H18N2S (±0.02 eV):

CC(C)NC(=S)NC(C)(C)C: 0.000
CC(C)(C)N1CCN(S)CC1: 1.291
CSN1CCN(C(C)C)CC1: 1.360
CSC1CCN(N(C)C)CC1: 1.934

C11H9N7O5S (±0.015 eV):

O=S(=O)(N/C(=N\O)c1c(NO)ccc2nocc12)c1ncncn1: 0.000
O=S(=O)(N/C(=N/O)c1c(NO)ccc2nocc12)c1ncncn1: 0.067